## Isomers, computed (isolated molecules, 298.15 K, machine-learned potential, ±0.2 kcal/mol)

### C3H8O2Si

| isomer | ΔH relative to the lowest isomer listed (kcal/mol) |
| --- | --- |
| OOC/C=C/[SiH3] | 0.0 |
| OOC/C=C\[SiH3] | 0.2 |

### C11H12FNO2

| isomer | ΔH relative to the lowest isomer listed (kcal/mol) |
| --- | --- |
| Nc1ccc([C@H]2C(=O)OC[C@@H]2CF)cc1 | 0.0 |
| Nc1ccc([C@H]2C(=O)OC[C@H]2CF)cc1 | 1.0 |